**Calculated enthalpies of isomers (gas phase, 298.15 K)**

**C9H11NO2 (±0.5 kcal/mol)**

isomer	relative enthalpy (kcal/mol)
NC(=O)[C@H](CO)c1ccccc1	0.0
COC(=O)[C@H](N)c1ccccc1	11.3
CO[C@H](C(N)=O)c1ccccc1	11.4
Nc1cccc(C(=O)CCO)c1	11.7
NCCC(=O)c1cccc(O)c1	14.0
NCc1cccc(C(=O)CO)c1	18.1
NCC(=O)c1cccc(CO)c1	20.1
COCC(=O)c1cccc(N)c1	26.9

**C5H7NO2 (±0.18 kcal/mol)**

isomer	relative enthalpy (kcal/mol)
CC(=O)/C=C/C(N)=O	0.0
CC(=O)/C=C\C(N)=O	2.1